**Reaction enthalpies from bond strengths (computed, isolated molecules, 298.15 K, bond dissociation enthalpies in kJ/mol, ±2 kJ/mol)**

O=C(Nc1cccnc1)Nc1cnc(O)c(OC(F)(F)F)n1 + OO → O=C(O)Nc1cnc(O)c(OC(F)(F)F)n1 + ONc1cccnc1; broken C-N in O=C(Nc1cccnc1)Nc1cnc(O)c(OC(F)(F)F)n1 354, O-O in OO 210; formed C-O in O=C(O)Nc1cnc(O)c(OC(F)(F)F)n1 454, N-O in ONc1cccnc1 209; ΔH 564 - 663 = -99 kJ/mol

CCCC(C)CC1CC1 + OO → O + CC(CCCO)CC1CC1; broken H-C in CCCC(C)CC1CC1 424, O-O in OO 210; formed H-O in O 496, C-O in CC(CCCO)CC1CC1 393; ΔH 634 - 889 = -255 kJ/mol

CC=C=O + O → O=C=CO + C; broken C-C in CC=C=O 386, O-H in O 496; formed C-O in O=C=CO 364, C-H in C 438; ΔH 882 - 802 = 80 kJ/mol

CS(=O)(=O)OCCC1CC1 + Br → CS(=O)(=O)OCBr + CC1CC1; broken C-C in CS(=O)(=O)OCCC1CC1 369, Br-H in Br 365; formed C-Br in CS(=O)(=O)OCBr 276, C-H in CC1CC1 412; ΔH 734 - 688 = 46 kJ/mol